## Calculated enthalpies of isomers (gas phase, 298.15 K)

### C10H12FNO2 (±0.2 kcal/mol)

| isomer | relative enthalpy (kcal/mol) |
| --- | --- |
| CO/C(COc1ccccc1)=N/CF | 0.0 |
| CO/C(COc1ccccc1)=N\CF | 3.7 |

### C13H16ClNO2 (±0.3 kcal/mol)

| isomer | relative enthalpy (kcal/mol) |
| --- | --- |
| O=[N+]([O-])[C@@H]1C[C@H](Cl)CC[C@@H]1Cc1ccccc1 | 2.3 |
| O=[N+]([O-])[C@@H]1C[C@@H](Cl)CC[C@@H]1Cc1ccccc1 | 1.6 |
| O=[N+]([O-])[C@@H]1C[C@@H](Cl)CC[C@H]1Cc1ccccc1 | 0.0 |
| O=[N+]([O-])[C@@H]1C[C@H](Cl)CC[C@H]1Cc1ccccc1 | 0.6 |

### C10H12N2O (±0.2 kcal/mol)

| isomer | relative enthalpy (kcal/mol) |
| --- | --- |
| NCC(=O)/C=C/c1ccc(N)cc1 | 0.0 |
| NCC(=O)/C=C\c1ccc(N)cc1 | 4.6 |

### C8H8N2O3 (±0.6 kcal/mol)

| isomer | relative enthalpy (kcal/mol) |
| --- | --- |
| O=[N+]([O-])/C=C/OCc1ccncc1 | 81.5 |
| N#C[C@@](N)(CC(=O)O)c1ccco1 | 2.3 |
| O=[N+]([O-])[C@@H](O)/C=C/c1ccncc1 | 68.0 |
| C/[N+]([O-])=C/c1ccc([N+](=O)[O-])cc1 | 96.2 |
| O=C(Cc1ccncc1)C[N+](=O)[O-] | 61.6 |
| NC(=O)CC(=O)/N=C/c1ccco1 | 0.0 |
| O=C(CO)O/N=C/c1ccncc1 | 33.1 |
| O=[N+]([O-])c1ccc(C/N=C/O)cc1 | 58.6 |
| N#C[C@@](N)(Cc1ccco1)C(=O)O | 3.6 |
| N=C(O)Cc1ccc([N+](=O)[O-])cc1 | 48.3 |
| NC(=O)Cc1ccc([N+](=O)[O-])cc1 | 37.4 |
| NCC(=O)c1ccc([N+](=O)[O-])cc1 | 55.7 |

### C6H11N3O3 (±0.5 kcal/mol)

| isomer | relative enthalpy (kcal/mol) |
| --- | --- |
| CC(=O)NC/C=C\CN[N+](=O)[O-] | 112.6 |
| CC(=O)NN1CC[C@@H]([N+](=O)[O-])C1 | 114.1 |
| CC(=O)NCNC(=O)CC(N)=O | 0.0 |
| CC(=O)N[C@@H]1CCN([N+](=O)[O-])C1 | 102.1 |

### C14H23BrF3NO (±0.9 kcal/mol)

| isomer | relative enthalpy (kcal/mol) |
| --- | --- |
| CC(C)[C@@H]1NC[C@@H]2[C@H]1C[C@@](C[C@H](O)Br)(C(F)(F)F)[C@H]2C | 12.3 |
| CC[C@@]12[C@@H](CC[C@@H](Br)C[C@@H]1OC(F)(F)F)CC[C@H]2NC | 21.0 |
| CC(C)[C@@H]1[C@@](C)(C(F)(F)F)CCC(C)(C)[C@@]1(Br)C(N)=O | 0.0 |

### C7H6O4 (±0.2 kcal/mol)

| isomer | relative enthalpy (kcal/mol) |
| --- | --- |
| C#C[C@@H]1COC(=O)[C@H]1C(=O)O | 0.0 |
| C#C[C@@H]1COC(=O)[C@@H]1C(=O)O | 1.1 |

### C13H27N5O2S (±0.9 kcal/mol)

| isomer | relative enthalpy (kcal/mol) |
| --- | --- |
| C[C@@H]1CC[C@@H]2N[C@@H](S(=O)(=O)N[C@@H]3CNC[C@@H](N)C3)C[C@@H]2N1 | 0.0 |
| CS[C@@]1([C@@H](O)[C@H]2C[C@H]3C[C@](N)(O)[C@@]3(N)N2C)CC[C@H]1NN | 54.4 |